Effects of one substituent, calculated (gas phase, 298.15 K, ±1.9 kJ/mol)

Bond dissociation enthalpy:

substituent: molecule, product, bond dissociation enthalpy (kJ/mol)
methyl: Cc1cccnc1C, Cc1[c]ccnc1C + [H], 468
methylthio: CSc1ncccc1C, CSc1ncc[c]c1C + [H], 469
fluoromethyl: Cc1cccnc1CF, Cc1[c]ccnc1CF + [H], 469
mercapto: Cc1cccnc1S, Cc1[c]ccnc1S + [H], 469
acetamido: CC(=O)Nc1ncccc1C, CC(=O)Nc1ncc[c]c1C + [H], 470
carboxymethyl: Cc1cccnc1CC(=O)O, Cc1[c]ccnc1CC(=O)O + [H], 470
methoxy: COc1ncccc1C, COc1ncc[c]c1C + [H], 470
chloro: Cc1cccnc1Cl, Cc1[c]ccnc1Cl + [H], 470
cyanomethyl: Cc1cccnc1CC#N, Cc1[c]ccnc1CC#N + [H], 470
methylsulfonyl: Cc1cccnc1S(C)(=O)=O, Cc1[c]ccnc1S(C)(=O)=O + [H], 471
azido: Cc1cccnc1N=[N+]=[N-], Cc1[c]ccnc1N=[N+]=[N-] + [H], 471
fluoro: Cc1cccnc1F, Cc1[c]ccnc1F + [H], 472

substituent: molecule, product, bond dissociation enthalpy (kJ/mol)
vinyl: C=CCCF, C=C[CH]CF + [H], 360
4-nitrophenyl: O=[N+]([O-])c1ccc(CCF)cc1, O=[N+]([O-])c1ccc([CH]CF)cc1 + [H], 373
cyano: N#CCCF, N#C[CH]CF + [H], 396
oxiranyl: FCCC1CO1, FC[CH]C1CO1 + [H], 411
2-hydroxyethyl: OCCCCF, OCC[CH]CF + [H], 411
methylsulfinyl: CS(=O)CCF, CS(=O)[CH]CF + [H], 419
aminomethyl: NCCCF, NC[CH]CF + [H], 420
nitro: O=[N+]([O-])CCF, O=[N+]([O-])[CH]CF + [H], 420
allyl: C=CCCCF, C=CC[CH]CF + [H], 420
propargyl: C#CCCCF, C#CC[CH]CF + [H], 425
H: CCF, [CH2]CF + [H], 431
difluoromethyl: FCCC(F)F, FC[CH]C(F)F + [H], 433

Exchange of chlorine for hydroxyl with O:

substituent: molecule, product, reaction enthalpy (kJ/mol)
cyanomethyl: N#CCc1cccc(CCl)c1, N#CCc1cccc(CO)c1 + Cl, 21
cyano: N#Cc1cccc(CCl)c1, N#Cc1cccc(CO)c1 + Cl, 23
chloro: ClCc1cccc(Cl)c1, OCc1cccc(Cl)c1 + Cl, 23
methoxycarbonyl: COC(=O)c1cccc(CCl)c1, COC(=O)c1cccc(CO)c1 + Cl, 24
methoxy: COc1cccc(CCl)c1, COc1cccc(CO)c1 + Cl, 24
ethynyl: C#Cc1cccc(CCl)c1, C#Cc1cccc(CO)c1 + Cl, 24
carbamoyl: NC(=O)c1cccc(CCl)c1, NC(=O)c1cccc(CO)c1 + Cl, 24
fluoromethyl: FCc1cccc(CCl)c1, OCc1cccc(CF)c1 + Cl, 24
dimethylamino: CN(C)c1cccc(CCl)c1, CN(C)c1cccc(CO)c1 + Cl, 24
silyl: [SiH3]c1cccc(CCl)c1, OCc1cccc([SiH3])c1 + Cl, 25
aminomethyl: NCc1cccc(CCl)c1, NCc1cccc(CO)c1 + Cl, 25
4-fluorophenyl: Fc1ccc(-c2cccc(CCl)c2)cc1, OCc1cccc(-c2ccc(F)cc2)c1 + Cl, 27